# Calculated reaction enthalpies from bond strengths (isolated molecules, 298.15 K, bond dissociation enthalpies in kJ/mol, from a machine-learned potential, ±2 kJ/mol)

NC(=O)c1cccc([N+](=O)[O-])n1 + water, O → hydroxylamine, NO + O=Cc1cccc([N+](=O)[O-])n1: ΔH 283 kJ/mol
  broken: N-C in NC(=O)c1cccc([N+](=O)[O-])n1 447, O-H in water, O 496
  formed: N-O in hydroxylamine, NO 266, C-H in O=Cc1cccc([N+](=O)[O-])n1 394